# Electron affinities of radicals, calculated (isolated molecules, 298.15 K, ±0.02 eV)

radical,anion,electron affinity (eV)
[CH2]C(=O)C(C)C#N,[CH2-]C(=O)C(C)C#N,2.435
C[C](C#N)C(C)=O,CC(=O)[C-](C)C#N,2.616
FC(F)(F)[N]C(=S)Nc1ccc(Cl)cc1,FC(F)(F)[N-]C(=S)Nc1ccc(Cl)cc1,3.820
FC(F)(F)NC(=S)[N]c1ccc(Cl)cc1,FC(F)(F)NC(=S)[N-]c1ccc(Cl)cc1,3.475